## Vibrations (computed, gas phase, harmonic)

### CP(C)/C=C/[C@@H]1C[C@@H]1c1ccccc1, C13H17P

Harmonic vibrations (cm^-1): 20, 22, 39, 73, 113, 132, 182, 198, 202, 218, 255, 277, 300, 340, 395, 411, 432, 469, 517, 608, 627, 687, 710, 721, 735, 777, 790, 812, 835, 843, 859, 868, 890, 922, 930, 934, 967, 988, 1000, 1005, 1006, 1019, 1047, 1068, 1076, 1105, 1130, 1164, 1172, 1190, 1197, 1238, 1262, 1312, 1319, 1321, 1329, 1352, 1386, 1410, 1466, 1467, 1476, 1480, 1482, 1495, 1537, 1629, 1654, 1672, 3022, 3024, 3089, 3109, 3110, 3127, 3128, 3137, 3143, 3149, 3170, 3173, 3179, 3188, 3196, 3207, 3236
Zero-point energy: 688 kJ/mol
Entropy at 298.15 K (vibrations below 60 cm^-1 counted as 60): 510.1 J/(mol K)
Rotational constants (GHz): 0.949, 0.309, 0.264

### CP(C)/C=C\[C@@H]1C[C@@H]1c1ccccc1, C13H17P

Harmonic vibrations (cm^-1): 17, 27, 34, 63, 114, 151, 178, 201, 210, 219, 245, 280, 296, 341, 411, 451, 475, 496, 574, 614, 629, 684, 710, 719, 723, 733, 756, 790, 831, 845, 860, 865, 891, 922, 929, 934, 968, 989, 999, 1002, 1005, 1019, 1047, 1066, 1076, 1103, 1134, 1142, 1172, 1192, 1197, 1240, 1270, 1313, 1317, 1326, 1338, 1352, 1403, 1422, 1466, 1468, 1476, 1480, 1481, 1494, 1536, 1628, 1654, 1660, 3023, 3025, 3100, 3111, 3111, 3127, 3129, 3136, 3140, 3149, 3173, 3177, 3187, 3188, 3195, 3206, 3233
Zero-point energy: 688 kJ/mol
Entropy at 298.15 K (vibrations below 60 cm^-1 counted as 60): 508.1 J/(mol K)
Rotational constants (GHz): 1.243, 0.281, 0.251

### CP(C)/C=C\[C@@H]1C[C@H]1c1ccccc1, C13H17P

Harmonic vibrations (cm^-1): 17, 32, 44, 64, 126, 132, 184, 202, 213, 217, 257, 275, 290, 348, 387, 411, 472, 531, 569, 578, 627, 686, 708, 722, 723, 732, 765, 783, 831, 853, 866, 881, 892, 920, 930, 954, 968, 972, 985, 997, 1002, 1018, 1052, 1063, 1087, 1111, 1114, 1140, 1173, 1203, 1209, 1240, 1265, 1309, 1314, 1327, 1332, 1359, 1393, 1437, 1467, 1467, 1476, 1481, 1482, 1503, 1539, 1631, 1656, 1661, 3023, 3025, 3098, 3110, 3111, 3124, 3129, 3130, 3139, 3160, 3171, 3173, 3182, 3186, 3195, 3207, 3232
Zero-point energy: 688 kJ/mol
Entropy at 298.15 K (vibrations below 60 cm^-1 counted as 60): 509.2 J/(mol K)
Rotational constants (GHz): 1.154, 0.262, 0.243

### C=Cc1cc(CO[C@@H]2C[C@@H]3NCCC[C@@]32C)ccc1C, C18H25NO

Harmonic vibrations (cm^-1): 16, 24, 33, 81, 84, 108, 131, 161, 171, 179, 197, 216, 222, 268, 281, 295, 313, 332, 363, 393, 404, 429, 430, 465, 474, 484, 533, 546, 559, 590, 615, 629, 669, 706, 739, 747, 760, 777, 796, 832, 874, 882, 906, 921, 928, 934, 946, 966, 967, 1002, 1008, 1013, 1018, 1029, 1049, 1058, 1061, 1074, 1080, 1084, 1129, 1135, 1145, 1166, 1178, 1190, 1193, 1212, 1227, 1232, 1247, 1263, 1265, 1284, 1292, 1308, 1319, 1320, 1337, 1350, 1363, 1377, 1382, 1393, 1407, 1410, 1418, 1436, 1448, 1462, 1483, 1486, 1493, 1495, 1496, 1499, 1504, 1506, 1507, 1520, 1532, 1620, 1659, 1678, 2945, 3012, 3017, 3021, 3032, 3036, 3039, 3048, 3071, 3075, 3082, 3086, 3090, 3094, 3099, 3099, 3127, 3134, 3150, 3164, 3167, 3180, 3182, 3242, 3537
Zero-point energy: 1040 kJ/mol
Entropy at 298.15 K (vibrations below 60 cm^-1 counted as 60): 584.3 J/(mol K)
Rotational constants (GHz): 0.760, 0.164, 0.154